Electron affinities of radicals (calculated, isolated molecules, 298.15 K, ±2 kJ/mol)

| radical | anion | electron affinity (kJ/mol) |
| --- | --- | --- |
| Cn1ccc2c1CNC(SCN)C2C([NH])C(C)(C)C | Cn1ccc2c1CNC(SCN)C2C([NH-])C(C)(C)C | 138 |
| [CH2]C(=O)OC1C=CC=CC1=O | [CH2-]C(=O)OC1C=CC=CC1=O | 197 |
| CS(=O)(=O)c1nsnc1NCc1c(F)cc(C=NO)cc1N[O] | CS(=O)(=O)c1nsnc1NCc1c(F)cc(C=NO)cc1N[O-] | 202 |
| CS(=O)(=O)c1nsnc1NCc1c(F)cc(C=NO)cc1[N]O | CS(=O)(=O)c1nsnc1NCc1c(F)cc(C=NO)cc1[N-]O | 209 |
| COC(=O)CC=CC(=O)[CH]Cl | COC(=O)CC=CC(=O)[CH-]Cl | 218 |
| CS(=O)(=O)c1nsnc1NCc1c(F)cc(C=N[O])cc1NO | CS(=O)(=O)c1nsnc1NCc1c(F)cc(C=N[O-])cc1NO | 219 |
| [CH2]C(=O)Nc1ccc(C(F)(F)F)cc1 | [CH2-]C(=O)Nc1ccc(C(F)(F)F)cc1 | 219 |
| CC(=O)O[C]1C=CC=CC1=O | CC(=O)O[c-]1ccccc1=O | 255 |
| COC(=O)[CH]C=CC(=O)CCl | COC(=O)[CH-]C=CC(=O)CCl | 270 |
| [CH2]S(=O)(=O)c1nsnc1NCc1c(F)cc(C=NO)cc1NO | [CH2-]S(=O)(=O)c1nsnc1NCc1c(F)cc(C=NO)cc1NO | 288 |
| OCc1ccncc1[S] | OCc1ccncc1[S-] | 290 |
| CC(=O)[N]c1ccc(C(F)(F)F)cc1 | CC(=O)[N-]c1ccc(C(F)(F)F)cc1 | 300 |
| CS(=O)(=O)c1nsnc1[N]Cc1c(F)cc(C=NO)cc1NO | CS(=O)(=O)c1nsnc1[N-]Cc1c(F)cc(C=NO)cc1NO | 324 |
| [O]B(O)C=CCO | [O-]B(O)C=CCO | 360 |